Computed electron affinities of radicals (isolated molecules, 298.15 K, machine-learned potential, ±0.6 kcal/mol)

| radical | anion | electron affinity (kcal/mol) |
| --- | --- | --- |
| N#Cc1ccc(C([O])CC(=O)CF)cc1 | N#Cc1ccc(C([O-])CC(=O)CF)cc1 | 77.0 |
| N#Cc1ccc(C(O)[CH]C(=O)CF)cc1 | N#Cc1ccc(C(O)[CH-]C(=O)CF)cc1 | 69.1 |
| N#Cc1ccc(C(O)CC(=O)[CH]F)cc1 | N#Cc1ccc(C(O)CC(=O)[CH-]F)cc1 | 61.4 |
| [O]B(O)C1CN1 | [O-]B(O)C1CN1 | 76.2 |
| O=C([N]C[N+](=O)[O-])NC[N+](=O)[O-] | O=C([N-]C[N+](=O)[O-])NC[N+](=O)[O-] | 90.3 |
| [CH2]S(=O)(=O)c1nc(OC)cc(C(F)(F)F)n1 | [CH2-]S(=O)(=O)c1nc(OC)cc(C(F)(F)F)n1 | 60.1 |
| CC1=Cc2cccc(CO)c2[N]1 | Cc1cc2cccc(CO)c2[n-]1 | 64.3 |
| [CH2]C(=O)C1CCc2cncc(S)c2CC1[N+](=O)[O-] | [CH2-]C(=O)C1CCc2cncc(S)c2CC1[N+](=O)[O-] | 60.4 |
| CC(=O)[C]1CCc2cncc(S)c2CC1[N+](=O)[O-] | CC(=O)[C-]1CCc2cncc(S)c2CC1[N+](=O)[O-] | 60.8 |
| CC(=O)C1CCc2cncc([S])c2CC1[N+](=O)[O-] | CC(=O)C1CCc2cncc([S-])c2CC1[N+](=O)[O-] | 69.2 |
| COC([N]C(=O)c1ccccc1)C1CC1 | COC([N-]C(=O)c1ccccc1)C1CC1 | 71.2 |
| [O]C1CCN(S)CC1 | [O-]C1CCN(S)CC1 | 52.1 |
| OC1CCN([S])CC1 | OC1CCN([S-])CC1 | 34.1 |
| N#Cc1cc(C([O])=O)oc1C1CC1 | N#Cc1cc(C(=O)[O-])oc1C1CC1 | 94.1 |
| [S]c1ccc(-c2ccco2)o1 | [S-]c1ccc(-c2ccco2)o1 | 52.3 |